Calculated conformers (isolated molecules, atoms numbered as in the SMILES, hydrogens last, from a machine-learned potential, ±0.4 kJ/mol)

C=C[C@H]1C[C@@H](C(C)C)C[C@H]([Si@@](C)(CO)COC)O1:

conformer,shape,ΔE (kJ/mol)
1,C1-C2-C3-C4 -119°; C4-C5-C6-C7 -58°; C9-C10-Si11-C12 88°; C10-Si11-C13-O14 -43°; Si11-C13-O14-H41 65°; C2 on C3 equatorial; C6 on C5 equatorial; Si11 on C10 axial; hydrogen bond O14-H···O18 2.06 Å,0.00
2,C1-C2-C3-C4 116°; C4-C5-C6-C7 -57°; C9-C10-Si11-C12 88°; C10-Si11-C13-O14 -44°; Si11-C13-O14-H41 65°; C2 on C3 equatorial; C6 on C5 equatorial; Si11 on C10 axial; hydrogen bond O14-H···O18 2.06 Å,0.23
3,C1-C2-C3-C4 -127°; C4-C5-C6-C7 -60°; C9-C10-Si11-C12 69°; C10-Si11-C13-O14 62°; Si11-C13-O14-H41 -43°; hydrogen bond O14-H···O18 2.00 Å,1.04
4,C1-C2-C3-C4 -126°; C4-C5-C6-C7 57°; C9-C10-Si11-C12 171°; C10-Si11-C13-O14 -61°; Si11-C13-O14-H41 43°; hydrogen bond O14-H···O18 2.00 Å,4.53
5,C1-C2-C3-C4 -122°; C4-C5-C6-C7 -58°; C9-C10-Si11-C12 85°; C10-Si11-C13-O14 82°; Si11-C13-O14-H41 -168°; C2 on C3 equatorial; C6 on C5 equatorial; Si11 on C10 axial,5.17

c1ccc(CC[N@]2[C@@H]3CCCCS[C@H]32)cc1:

conformer,shape,ΔE (kJ/mol)
1,C3-C4-C5-C6 -93°; C4-C5-C6-N7 66°; C5-C6-N7-C8 -94°,0.00
2,C3-C4-C5-C6 -84°; C4-C5-C6-N7 -66°; C5-C6-N7-C8 162°,2.24
3,C3-C4-C5-C6 -96°; C4-C5-C6-N7 179°; C5-C6-N7-C8 -86°,7.84
4,C3-C4-C5-C6 -92°; C4-C5-C6-N7 65°; C5-C6-N7-C8 -93°,8.29

c1ccc(CC[N@@]2[C@H]3CCCCS[C@H]32)cc1:

conformer,shape,ΔE (kJ/mol)
1,C3-C4-C5-C6 100°; C4-C5-C6-N7 179°; C5-C6-N7-C8 -156°,0.00
2,C3-C4-C5-C6 -90°; C4-C5-C6-N7 65°; C5-C6-N7-C8 87°,5.95
3,C3-C4-C5-C6 152°; C4-C5-C6-N7 -175°; C5-C6-N7-C8 85°,7.71

NCc1ccc2ccc(F)nc2c1:

conformer,shape,ΔE (kJ/mol)
1,H14-N1-C2-C3 -68°; N1-C2-C3-C4 -51°,0.00
2,H14-N1-C2-C3 61°; N1-C2-C3-C4 -75°,1.70
3,H14-N1-C2-C3 -172°; N1-C2-C3-C4 -166°,2.41

CC(=O)CC[C@H](C)OC(=O)CC(C)C:

conformer,shape,ΔE (kJ/mol)
1,C1-C2-C4-C5 -161°; C2-C4-C5-C6 64°; C4-C5-C6-C7 -173°; C5-C6-O8-C9 -95°; C6-O8-C9-O10 5°,0.00
2,C1-C2-C4-C5 -169°; C2-C4-C5-C6 70°; C4-C5-C6-C7 -180°; C5-C6-O8-C9 -156°; C6-O8-C9-O10 -3°,2.82
3,C1-C2-C4-C5 -55°; C2-C4-C5-C6 -69°; C4-C5-C6-C7 -179°; C5-C6-O8-C9 -148°; C6-O8-C9-O10 -5°,3.99
4,C1-C2-C4-C5 -58°; C2-C4-C5-C6 -55°; C4-C5-C6-C7 -66°; C5-C6-O8-C9 -80°; C6-O8-C9-O10 0°,6.59
5,C1-C2-C4-C5 -136°; C2-C4-C5-C6 79°; C4-C5-C6-C7 72°; C5-C6-O8-C9 -153°; C6-O8-C9-O10 -2°,7.48

C=CC/N=C/C=C/c1ccc(F)cc1:

conformer,shape,ΔE (kJ/mol)
1,C1-C2-C3-N4 4°; C2-C3-N4-C5 -118°; N4-C5-C6-C7 -179°; C6-C7-C8-C9 4°,0.00
2,C1-C2-C3-N4 -126°; C2-C3-N4-C5 119°; N4-C5-C6-C7 179°; C6-C7-C8-C9 173°,0.06
3,C1-C2-C3-N4 -4°; C2-C3-N4-C5 121°; N4-C5-C6-C7 -180°; C6-C7-C8-C9 -171°,0.15
4,C1-C2-C3-N4 121°; C2-C3-N4-C5 115°; N4-C5-C6-C7 179°; C6-C7-C8-C9 174°,2.52
5,C1-C2-C3-N4 -123°; C2-C3-N4-C5 -119°; N4-C5-C6-C7 179°; C6-C7-C8-C9 -5°,2.54